Conformers, computed (isolated molecules, atoms numbered as in the SMILES, hydrogens last, from a machine-learned potential, ±0.1 kcal/mol)

OCC[C@]12CCC[C@@H]1CCN[C@H]2NCc1ccccc1:

conformer	shape	relative energy (kcal/mol)
1	H21-O1-C2-C3 20°; O1-C2-C3-C4 -84°; C2-C3-C4-C5 -89°; N11-C12-N13-C14 -59°; C12-N13-C14-C15 -177°; C3 on C4 axial; C5 on C4 equatorial; C7 on C8 equatorial; N13 on C12 axial; hydrogen bond O1-H···N11 1.97 Å	0.00
2	H21-O1-C2-C3 -43°; O1-C2-C3-C4 68°; C2-C3-C4-C5 157°; N11-C12-N13-C14 -73°; C12-N13-C14-C15 65°; C3 on C4 axial; C5 on C4 equatorial; C7 on C8 equatorial; N13 on C12 axial; hydrogen bond O1-H···N11 1.80 Å	1.26
3	H21-O1-C2-C3 -176°; O1-C2-C3-C4 56°; C2-C3-C4-C5 -90°; N11-C12-N13-C14 -59°; C12-N13-C14-C15 -49°; C3 on C4 axial; C5 on C4 equatorial; C7 on C8 equatorial; N13 on C12 axial	2.60
4	H21-O1-C2-C3 78°; O1-C2-C3-C4 -60°; C2-C3-C4-C5 -41°; N11-C12-N13-C14 -116°; C12-N13-C14-C15 -66°; C3 on C4 axial; C5 on C4 equatorial; C7 on C8 equatorial; N13 on C12 axial	3.11
5	H21-O1-C2-C3 -58°; O1-C2-C3-C4 173°; C2-C3-C4-C5 -75°; N11-C12-N13-C14 -65°; C12-N13-C14-C15 -174°; C3 on C4 axial; C5 on C4 equatorial; C7 on C8 equatorial; N13 on C12 axial	4.04

OCC[C@]12CCC[C@H]1CCNCS2:

conformer	shape	relative energy (kcal/mol)
1	H14-O1-C2-C3 58°; O1-C2-C3-C4 -82°; C2-C3-C4-C5 -62°	0.00
2	H14-O1-C2-C3 80°; O1-C2-C3-C4 -68°; C2-C3-C4-C5 -161°; hydrogen bond O1-H···N11 1.86 Å	1.65
3	H14-O1-C2-C3 68°; O1-C2-C3-C4 -180°; C2-C3-C4-C5 -52°	1.92
4	H14-O1-C2-C3 -174°; O1-C2-C3-C4 73°; C2-C3-C4-C5 -62°	1.96
5	H14-O1-C2-C3 167°; O1-C2-C3-C4 -98°; C2-C3-C4-C5 -69°	2.90

OCC[C@]12CCC[C@@H]1CCNCS2:

conformer	shape	relative energy (kcal/mol)
1	H14-O1-C2-C3 71°; O1-C2-C3-C4 -67°; C2-C3-C4-C5 -148°; hydrogen bond O1-H···N11 1.92 Å	0.00
2	H14-O1-C2-C3 180°; O1-C2-C3-C4 -170°; C2-C3-C4-C5 -50°	0.99
3	H14-O1-C2-C3 -79°; O1-C2-C3-C4 54°; C2-C3-C4-C5 -89°	1.32
4	H14-O1-C2-C3 70°; O1-C2-C3-C4 82°; C2-C3-C4-C5 -51°	1.45
5	H14-O1-C2-C3 -51°; O1-C2-C3-C4 76°; C2-C3-C4-C5 -153°	2.57